## Bonds broken and formed, calculated (isolated molecules, 298.15 K, bond dissociation enthalpies in kcal/mol, machine-learned potential, ±0.5 kcal/mol)

CC(C)C(O)(O)CC=O + N (ammonia) -> CC(C)C(O)(O)CN + C=O (formaldehyde): ΔH 14.1 kcal/mol
  broken: C-C in CC(C)C(O)(O)CC=O 85.5, N-H in N (ammonia) 107.2
  formed: C-N in CC(C)C(O)(O)CN 90.5, C-H in C=O (formaldehyde) 88.1